## Calculated conformers (isolated molecules, atoms numbered as in the SMILES, hydrogens last, machine-learned potential, ±0.4 kJ/mol)

### O=C(/C=C\CS)CO

conformer	shape	energy above the lowest (kJ/mol)
1	O1-C2-C3-C4 -14°; C3-C4-C5-S6 95°; C4-C5-S6-H13 -70°; O1-C2-C7-O8 1°; C2-C7-O8-H16 -1°; hydrogen bond O8-H···O1 2.01 Å	0.00
2	O1-C2-C3-C4 3°; C3-C4-C5-S6 -109°; C4-C5-S6-H13 -65°; O1-C2-C7-O8 0°; C2-C7-O8-H16 1°; hydrogen bond O8-H···O1 2.01 Å	5.66
3	O1-C2-C3-C4 12°; C3-C4-C5-S6 125°; C4-C5-S6-H13 165°; O1-C2-C7-O8 0°; C2-C7-O8-H16 -1°; hydrogen bond O8-H···O1 2.01 Å	9.07
4	O1-C2-C3-C4 179°; C3-C4-C5-S6 -110°; C4-C5-S6-H13 57°; O1-C2-C7-O8 -3°; C2-C7-O8-H16 3°; hydrogen bond O8-H···O1 1.96 Å	11.88
5	O1-C2-C3-C4 -178°; C3-C4-C5-S6 96°; C4-C5-S6-H13 167°; O1-C2-C7-O8 4°; C2-C7-O8-H16 -4°; hydrogen bond O8-H···O1 1.97 Å	15.66

### O=C(/C=C/CS)C[N+](=O)[O-]

conformer	shape	energy above the lowest (kJ/mol)
1	O1-C2-C3-C4 -5°; C3-C4-C5-S6 116°; C4-C5-S6-H15 -59°; O1-C2-C7-N8 160°; C2-C7-N8-O9 102°	0.00
2	O1-C2-C3-C4 7°; C3-C4-C5-S6 119°; C4-C5-S6-H15 -60°; O1-C2-C7-N8 -159°; C2-C7-N8-O9 76°	0.35
3	O1-C2-C3-C4 -166°; C3-C4-C5-S6 118°; C4-C5-S6-H15 -57°; O1-C2-C7-N8 -126°; C2-C7-N8-O9 47°	0.76
4	O1-C2-C3-C4 -179°; C3-C4-C5-S6 117°; C4-C5-S6-H15 -61°; O1-C2-C7-N8 0°; C2-C7-N8-O9 90°	1.03
5	O1-C2-C3-C4 169°; C3-C4-C5-S6 115°; C4-C5-S6-H15 72°; O1-C2-C7-N8 125°; C2-C7-N8-O9 128°	4.00

### O=C(/C=C\CS)Cc1ccccc1

conformer	shape	energy above the lowest (kJ/mol)
1	O1-C2-C3-C4 -19°; C3-C4-C5-S6 93°; C4-C5-S6-H18 -71°; O1-C2-C7-C8 -110°; C2-C7-C8-C9 -119°	0.00
2	O1-C2-C3-C4 18°; C3-C4-C5-S6 -94°; C4-C5-S6-H18 70°; O1-C2-C7-C8 -112°; C2-C7-C8-C9 65°	0.28
3	O1-C2-C3-C4 47°; C3-C4-C5-S6 110°; C4-C5-S6-H18 -63°; O1-C2-C7-C8 -99°; C2-C7-C8-C9 -105°	0.90
4	O1-C2-C3-C4 -15°; C3-C4-C5-S6 -118°; C4-C5-S6-H18 61°; O1-C2-C7-C8 113°; C2-C7-C8-C9 -62°	2.87

### O=C(/C=C/C[N+](=O)[O-])CBr

conformer	shape	energy above the lowest (kJ/mol)
1	O1-C2-C3-C4 -179°; C3-C4-C5-N6 -126°; C4-C5-N6-O7 -40°; O1-C2-C9-Br10 -106°	0.00
2	O1-C2-C3-C4 -4°; C3-C4-C5-N6 121°; C4-C5-N6-O7 61°; O1-C2-C9-Br10 -118°	0.16
3	O1-C2-C3-C4 2°; C3-C4-C5-N6 2°; C4-C5-N6-O7 88°; O1-C2-C9-Br10 -117°	0.27
4	O1-C2-C3-C4 3°; C3-C4-C5-N6 -125°; C4-C5-N6-O7 124°; O1-C2-C9-Br10 -122°	1.11
5	O1-C2-C3-C4 180°; C3-C4-C5-N6 5°; C4-C5-N6-O7 89°; O1-C2-C9-Br10 108°	5.13

### O=C(/C=C\C[N+](=O)[O-])CCO

conformer	shape	energy above the lowest (kJ/mol)
1	O1-C2-C3-C4 -1°; C3-C4-C5-N6 -179°; C4-C5-N6-O7 -29°; O1-C2-C9-C10 -4°; C2-C9-C10-O11 64°; hydrogen bond O11-H···O1 2.17 Å	0.00
2	O1-C2-C3-C4 -4°; C3-C4-C5-N6 -175°; C4-C5-N6-O7 -25°; O1-C2-C9-C10 3°; C2-C9-C10-O11 -63°; hydrogen bond O11-H···O1 2.18 Å	0.03
3	O1-C2-C3-C4 -7°; C3-C4-C5-N6 75°; C4-C5-N6-O7 14°; O1-C2-C9-C10 3°; C2-C9-C10-O11 -64°; hydrogen bond O11-H···O1 2.20 Å	7.28
4	O1-C2-C3-C4 -4°; C3-C4-C5-N6 -175°; C4-C5-N6-O7 -33°; O1-C2-C9-C10 0°; C2-C9-C10-O11 180°	9.18
5	O1-C2-C3-C4 3°; C3-C4-C5-N6 178°; C4-C5-N6-O7 155°; O1-C2-C9-C10 -23°; C2-C9-C10-O11 -73°	10.17

### O=C(/C=C\C[N+](=O)[O-])CCc1ccccc1

conformer	shape	energy above the lowest (kJ/mol)
1	O1-C2-C3-C4 -30°; C3-C4-C5-N6 -141°; C4-C5-N6-O7 -30°; O1-C2-C9-C10 74°; C2-C9-C10-C11 55°	0.00
2	O1-C2-C3-C4 -29°; C3-C4-C5-N6 -147°; C4-C5-N6-O7 -58°; O1-C2-C9-C10 112°; C2-C9-C10-C11 -58°	3.76
3	O1-C2-C3-C4 6°; C3-C4-C5-N6 172°; C4-C5-N6-O7 30°; O1-C2-C9-C10 -1°; C2-C9-C10-C11 -177°	4.02
4	O1-C2-C3-C4 4°; C3-C4-C5-N6 177°; C4-C5-N6-O7 32°; O1-C2-C9-C10 84°; C2-C9-C10-C11 61°	4.38
5	O1-C2-C3-C4 0°; C3-C4-C5-N6 179°; C4-C5-N6-O7 88°; O1-C2-C9-C10 0°; C2-C9-C10-C11 -179°	6.41